# Isomers (calculated, gas phase, 298.15 K, ±0.7 kcal/mol)

## C3H10BNO4

isomer: ΔH relative to the lowest isomer listed (kcal/mol)
- NCC(O)(O)CB(O)O: 0.0
- NCCC(O)(O)B(O)O: 13.0
- NCOCOCB(O)O: 28.4

## C16H16O2

- O=C(O)c1cccc(CCCc2ccccc2)c1: 0.0
- O=C(CCc1ccccc1)COc1ccccc1: 29.0
- C(=C/OCOc1ccccc1)/Cc1ccccc1: 46.7
- CO/C=C/c1cccc(-c2ccc(OC)cc2)c1: 48.2
- C#C[C@H](C)Oc1ccc(C)c2ccc(OC)cc12: 68.8

## C14H17N3

- NC[C@H](Cc1ccncc1)c1ccc(N)cc1: 0.0
- CC(C)(C)[C@](N)(C#N)Cc1ccc(C#N)cc1: 4.4
- C=C[C@H](N/C=C\N(C)C)c1ccc(C#N)cc1: 46.9

## C10H11N3O2S

- CCc1ncnc2c(S(N)(=O)=O)cccc12: 0.0
- CS(=O)(=O)[C@H](N)c1ccc2ncncc2c1: 7.3
- CS(=O)(=O)c1cc(-c2ccc(N)cc2)n[nH]1: 18.5
- CS(=O)(=O)c1cc(-c2ccc(N)cc2)[nH]n1: 18.7
- CS(=O)(=O)c1cn[nH]c1Nc1ccccc1: 22.0
- CSC[C@](N)(C#N)c1ccc([N+](=O)[O-])cc1: 72.1
- C=CCNC(=S)Nc1ccc([N+](=O)[O-])cc1: 76.0
- O=[N+]([O-])c1ccc(NC(=S)NC2CC2)cc1: 81.8